Conformers (computed, gas phase, atoms numbered as in the SMILES, hydrogens last, machine-learned potential, ±0.004 eV)

**C#C[C@H]([C@H](NC(C)=O)O[C@@H](CCN)OC)[C@]1(C(F)(F)F)CN1**

{"conformer": "1", "shape": "C2-C3-C4-N5 -65°; C3-C4-N5-C6 137°; C4-N5-C6-C7 -170°; C3-C4-O9-C10 176°; C4-O9-C10-C11 148°; hydrogen bond N5-H···N22 2.04 Å", "delta_e_ev": 0.000}
{"conformer": "2", "shape": "C2-C3-C4-N5 58°; C3-C4-N5-C6 95°; C4-N5-C6-C7 -177°; C3-C4-O9-C10 -157°; C4-O9-C10-C11 170°; hydrogen bond N22-H···O9 2.29 Å", "delta_e_ev": 0.071}
{"conformer": "3", "shape": "C2-C3-C4-N5 50°; C3-C4-N5-C6 79°; C4-N5-C6-C7 -172°; C3-C4-O9-C10 -120°; C4-O9-C10-C11 142°", "delta_e_ev": 0.076}
{"conformer": "4", "shape": "C2-C3-C4-N5 55°; C3-C4-N5-C6 81°; C4-N5-C6-C7 -176°; C3-C4-O9-C10 -158°; C4-O9-C10-C11 95°", "delta_e_ev": 0.119}
{"conformer": "5", "shape": "C2-C3-C4-N5 176°; C3-C4-N5-C6 -33°; C4-N5-C6-C7 -161°; C3-C4-O9-C10 -135°; C4-O9-C10-C11 178°; hydrogen bond N13-H···O9 2.28 Å", "delta_e_ev": 0.188}

**CN(C)[C@H]1C(=O)NC(=O)[C@H]1c1ccncc1**

{"conformer": "1", "shape": "C1-N2-C4-C5 -51°; C8-C10-C11-C12 -1°", "delta_e_ev": 0.000}
{"conformer": "2", "shape": "C1-N2-C4-C5 65°; C8-C10-C11-C12 -94°", "delta_e_ev": 0.018}
{"conformer": "3", "shape": "C1-N2-C4-C5 33°; C8-C10-C11-C12 -136°", "delta_e_ev": 0.088}
{"conformer": "4", "shape": "C1-N2-C4-C5 -58°; C8-C10-C11-C12 -156°", "delta_e_ev": 0.153}

**CS[C@H](O)CS(C)(=O)=O**

{"conformer": "1", "shape": "C1-S2-C3-O4 -57°; S2-C3-O4-H14 -77°; S2-C3-C5-S6 70°; C3-C5-S6-C7 -83°; hydrogen bond O4-H···O8 1.92 Å", "delta_e_ev": 0.000}
{"conformer": "2", "shape": "C1-S2-C3-O4 -61°; S2-C3-O4-H14 -177°; S2-C3-C5-S6 -166°; C3-C5-S6-C7 -166°; hydrogen bond O4-H···O9 2.02 Å", "delta_e_ev": 0.058}
{"conformer": "3", "shape": "C1-S2-C3-O4 59°; S2-C3-O4-H14 -172°; S2-C3-C5-S6 -171°; C3-C5-S6-C7 73°; hydrogen bond O4-H···O8 1.93 Å", "delta_e_ev": 0.066}
{"conformer": "4", "shape": "C1-S2-C3-O4 -65°; S2-C3-O4-H14 160°; S2-C3-C5-S6 171°; C3-C5-S6-C7 -92°; hydrogen bond O4-H···O9 2.21 Å", "delta_e_ev": 0.067}

19
CS[C@H](O)CS(C)(=O)=O conformer 1, 0.000 eV
C -0.0551 -1.5501 -2.6442
S -0.3896 -1.2648 -0.8996
C -0.3460 0.5589 -0.9444
O 0.8539 1.0769 -1.4284
C -0.7380 1.1364 0.4150
S 0.4274 0.9188 1.7502
C 0.1500 -0.6940 2.4048
O 1.7530 0.9471 1.1848
O 0.0704 1.8644 2.7638
H 0.0078 -2.6255 -2.7852
H -0.8613 -1.1533 -3.2571
H 0.8882 -1.0872 -2.9174
H -1.1136 0.8621 -1.6568
H 1.5105 1.0002 -0.7204
H -0.7925 2.2228 0.3323
H -1.7028 0.7628 0.7560
H 0.8449 -0.7760 3.2382
H -0.8738 -0.7600 2.7619
H 0.3667 -1.4395 1.6465

19
CS[C@H](O)CS(C)(=O)=O conformer 2, 0.058 eV
C 1.9871 2.9606 0.4635
S 0.5321 2.1309 1.1237
C 0.5269 0.7044 0.0270
O 0.3871 1.1392 -1.3031
C -0.6402 -0.1859 0.4551
S -0.4574 -1.7865 -0.3006
C -2.0299 -2.5509 -0.0749
O 0.5186 -2.5279 0.4402
O -0.2616 -1.5809 -1.7134
H 2.8660 2.3277 0.5634
H 1.8265 3.2241 -0.5769
H 2.1263 3.8619 1.0548
H 1.4711 0.1671 0.1637
H 0.3427 0.3458 -1.8541
H -1.5759 0.2577 0.1165
H -0.6530 -0.3463 1.5322
H -2.7871 -1.9770 -0.6010
H -2.2422 -2.6184 0.9886
H -1.9371 -3.5455 -0.5048

19
CS[C@H](O)CS(C)(=O)=O conformer 3, 0.066 eV
C 0.0768 2.3776 2.0299
S -0.1726 0.6403 2.4392
C 0.4306 -0.1269 0.9221
O 1.7669 0.2414 0.7139
C -0.4527 0.2395 -0.2698
S -0.0703 -0.6642 -1.7538
C -0.6795 -2.2925 -1.4478
O 1.3659 -0.7515 -1.8569
O -0.8263 -0.1005 -2.8296
H -0.6435 2.7312 1.2963
H -0.0649 2.9304 2.9547
H 1.0921 2.5250 1.6741
H 0.3393 -1.1986 1.1347
H 2.0185 -0.0753 -0.1662
H -1.5077 0.0740 -0.0573
H -0.3035 1.2821 -0.5525
H -0.1786 -2.7166 -0.5823
H -0.4343 -2.8647 -2.3395
H -1.7560 -2.2505 -1.3093

19
CS[C@H](O)CS(C)(=O)=O conformer 4, 0.067 eV
C 0.4422 0.2503 -3.3954
S 1.4229 -0.0672 -1.9200
C 0.0820 -0.2642 -0.7420
O -0.6131 0.9601 -0.5993
C 0.7036 -0.7364 0.5679
S -0.4734 -0.7307 1.9134
C -0.2738 0.8604 2.6495
O -0.0669 -1.7196 2.8658
O -1.7934 -0.7905 1.3385
H -0.1511 1.1497 -3.2625
H 1.1439 0.3934 -4.2129
H -0.1991 -0.5992 -3.6202
H -0.5993 -1.0325 -1.1120
H -1.4734 0.7307 -0.2267
H 1.0458 -1.7677 0.4940
H 1.5423 -0.1059 0.8653
H 0.7100 0.9126 3.1071
H -1.0509 0.9367 3.4066
H -0.3983 1.6199 1.8829

**c1ccc(OC[C@H]2CCNSCC2)cc1**

{"conformer": "1", "shape": "C3-C4-O5-C6 180°; C4-O5-C6-C7 -179°; O5-C6-C7-C8 -68°", "delta_e_ev": 0.000}
{"conformer": "2", "shape": "C3-C4-O5-C6 4°; C4-O5-C6-C7 177°; O5-C6-C7-C8 170°", "delta_e_ev": 0.007}
{"conformer": "3", "shape": "C3-C4-O5-C6 3°; C4-O5-C6-C7 178°; O5-C6-C7-C8 59°", "delta_e_ev": 0.038}
{"conformer": "4", "shape": "C3-C4-O5-C6 3°; C4-O5-C6-C7 178°; O5-C6-C7-C8 168°", "delta_e_ev": 0.044}
{"conformer": "5", "shape": "C3-C4-O5-C6 1°; C4-O5-C6-C7 -180°; O5-C6-C7-C8 -68°", "delta_e_ev": 0.052}